**Calculated proton affinities (isolated molecules, 298.15 K, from a machine-learned potential, ±2 kJ/mol)**

COC(=O)c1nccc([N+](=O)[O-])n1

ion formed: atom | proton affinity (kJ/mol)
COC(=O)c1nc([N+](=O)[O-])cc[nH+]1: N | 862.3
COC(=O)c1nccc([N+](=O)[O-])[nH+]1: N | 857.0
COC(=[OH+])c1nccc([N+](=O)[O-])n1: O | 837.5
C[OH+]C(=O)c1nccc([N+](=O)[O-])n1: O | 761.9

COc1ccnc(-c2ccccc2)n1

COc1cc[nH+]c(-c2ccccc2)n1: N | 951.4
COc1ccnc(-c2ccccc2)[nH+]1: N | 923.4
C[OH+]c1ccnc(-c2ccccc2)n1: O | 757.4

COc1ccnc(C=O)n1

COc1cc[nH+]c(C=O)n1: N | 920.3
COc1ccnc(C=O)[nH+]1: N | 895.3
COc1ccnc(C=[OH+])n1: O | 833.9
C[OH+]c1ccnc(C=O)n1: O | 721.5

COc1ccnc(CO)n1

COc1cc[nH+]c(CO)n1: N | 950.2
COc1ccnc(CO)[nH+]1: N | 922.3
C[OH+]c1ccnc(CO)n1: O | 735.1

COc1ccnc(Cc2ccccc2)n1

COc1cc[nH+]c(Cc2ccccc2)n1: N | 967.7
COc1ccnc(Cc2ccccc2)[nH+]1: N | 938.5
C[OH+]c1ccnc(Cc2ccccc2)n1: O | 755.7

COc1ccnc(NC(C)=O)n1

COc1cc[nH+]c(NC(C)=O)n1: N | 975.2
COc1ccnc(NC(C)=O)[nH+]1: N | 948.8
COc1ccnc(NC(C)=[OH+])n1: O | 945.1
C[OH+]c1ccnc(NC(C)=O)n1: O | 752.2

COc1ccnc(O)n1

COc1cc[nH+]c(O)n1: N | 931.1
COc1ccnc(O)[nH+]1: N | 902.9
COc1ccnc([OH2+])n1: O | 742.8
C[OH+]c1ccnc(O)n1: O | 742.1

COc1ccnc(SC)n1

COc1cc[nH+]c(SC)n1: N | 943.4
COc1ccnc(SC)[nH+]1: N | 917.1
COc1ccnc([SH+]C)n1: S | 827.4
C[OH+]c1ccnc(SC)n1: O | 753.6

COc1nccc(C(C)=O)n1

COc1nccc(C(C)=O)[nH+]1: N | 919.7
COc1nc(C(C)=O)cc[nH+]1: N | 906.9
COc1nccc(C(C)=[OH+])n1: O | 854.5
C[OH+]c1nccc(C(C)=O)n1: O | 762.7

COc1nccc(C2CC2)n1

COc1nc(C2CC2)cc[nH+]1: N | 951.1
COc1nccc(C2CC2)[nH+]1: N | 941.2
C[OH+]c1nccc(C2CC2)n1: O | 796.1

COc1nccc(CN)n1

COc1nccc(CN)[nH+]1: N | 965.0
COc1nc(CN)cc[nH+]1: N | 946.4
COc1nccc(C[NH3+])n1: N | 943.0
C[OH+]c1nccc(CN)n1: O | 796.4

COc1nccc(CO)n1

COc1nccc(CO)[nH+]1: N | 938.7
COc1nc(CO)cc[nH+]1: N | 930.8
C[OH+]c1nccc(CO)n1: O | 781.6